Conformers (calculated, gas phase, atoms numbered as in the SMILES, hydrogens last, ±0.1 kcal/mol)

S/C=N/CCl:

conformer: shape | relative energy (kcal/mol)
1: H6-S1-C2-N3 -1°; C2-N3-C4-Cl5 -111° | 0.00
2: H6-S1-C2-N3 -180°; C2-N3-C4-Cl5 111° | 0.98
3: H6-S1-C2-N3 -180°; C2-N3-C4-Cl5 -179° | 3.51

SC/N=C/Br:

1: H6-S1-C2-N3 -61°; S1-C2-N3-C4 -111° | 0.00
2: H6-S1-C2-N3 -174°; S1-C2-N3-C4 -113° | 1.97
3: H6-S1-C2-N3 -180°; S1-C2-N3-C4 -179° | 4.03